Calculated conformers (gas phase, atoms numbered as in the SMILES, hydrogens last, ±0.1 kcal/mol)

[N-]=[N+]=CCC(=O)OCC(=O)O

conformer: shape | energy above the lowest (kcal/mol)
1: N2-C3-C4-C5 100°; C3-C4-C5-O6 5°; C4-C5-O7-C8 -173°; C5-O7-C8-C9 73°; O7-C8-C9-O10 3° | 0.00
2: N2-C3-C4-C5 -78°; C3-C4-C5-O6 -102°; C4-C5-O7-C8 -170°; C5-O7-C8-C9 73°; O7-C8-C9-O10 4° | 0.04
3: N2-C3-C4-C5 -83°; C3-C4-C5-O6 16°; C4-C5-O7-C8 -171°; C5-O7-C8-C9 73°; O7-C8-C9-O10 2° | 0.12
4: N2-C3-C4-C5 -89°; C3-C4-C5-O6 14°; C4-C5-O7-C8 -173°; C5-O7-C8-C9 74°; O7-C8-C9-O10 3° | 0.12
5: N2-C3-C4-C5 -102°; C3-C4-C5-O6 -5°; C4-C5-O7-C8 176°; C5-O7-C8-C9 -71°; O7-C8-C9-O10 170° | 1.12

[N-]=[N+]=CCC(=O)OCc1ccccc1

1: N2-C3-C4-C5 -91°; C3-C4-C5-O6 3°; C4-C5-O7-C8 -177°; C5-O7-C8-C9 85°; O7-C8-C9-C10 83° | 0.00
2: N2-C3-C4-C5 110°; C3-C4-C5-O6 11°; C4-C5-O7-C8 -175°; C5-O7-C8-C9 85°; O7-C8-C9-C10 82° | 0.00
3: N2-C3-C4-C5 -80°; C3-C4-C5-O6 -114°; C4-C5-O7-C8 -180°; C5-O7-C8-C9 -87°; O7-C8-C9-C10 98° | 0.05
4: N2-C3-C4-C5 -108°; C3-C4-C5-O6 -2°; C4-C5-O7-C8 179°; C5-O7-C8-C9 -179°; O7-C8-C9-C10 92° | 0.72
5: N2-C3-C4-C5 100°; C3-C4-C5-O6 -1°; C4-C5-O7-C8 179°; C5-O7-C8-C9 -176°; O7-C8-C9-C10 70° | 0.77